# Calculated enthalpies of homolysis of CC(=O)CC=NCO (gas phase, 298.15 K, machine-learned potential, ±0.5 kcal/mol)

bond: radicals formed, enthalpy of homolysis (kcal/mol)
C-C: [CH3] (methyl radical) + O=[C]CC=NCO, 85.2
C-C: C[C]=O (acetyl radical) + [CH2]C=NCO, 71.9
C-C: [CH2]C(C)=O + [CH]=NCO, 84.5
C-N: CC(=O)CC=[N] + [CH2]O, 75.0
C-O: [CH2]N=CCC(C)=O + [OH] (hydroxyl radical), 84.8
C-H: [CH2]C(=O)CC=NCO + [H] (hydrogen atom), 96.6
C-H: CC(=O)[CH]C=NCO + [H] (hydrogen atom), 85.2
C-H: CC(=O)C[C]=NCO + [H] (hydrogen atom), 98.2
C-H: CC(=O)CC=N[CH]O + [H] (hydrogen atom), 78.0
O-H: CC(=O)CC=NC[O] + [H] (hydrogen atom), 104.4